**Conformers (computed, isolated molecules, atoms numbered as in the SMILES, hydrogens last, ±0.1 kcal/mol)**

**NC(=O)[C@@H](O)Cc1nc(/C=C/c2cc(O)[nH]c2F)[nH]c1CCO**

conformer	shape	energy above the lowest (kcal/mol)
1	H24-N1-C2-O3 -178°; N1-C2-C4-O5 -5°; C2-C4-O5-H27 164°; C2-C4-C6-C7 174°; C4-C6-C7-N8 48°; hydrogen bond O5-H···N8 1.92 Å; hydrogen bond N19-H···O23 2.15 Å	0.00
2	H24-N1-C2-O3 -175°; N1-C2-C4-O5 -175°; C2-C4-O5-H27 -6°; C2-C4-C6-C7 92°; C4-C6-C7-N8 -60°; hydrogen bond N1-H···N8 1.90 Å; hydrogen bond O5-H···O3 1.91 Å; hydrogen bond N19-H···O23 2.19 Å	1.03
3	H24-N1-C2-O3 -1°; N1-C2-C4-O5 -2°; C2-C4-O5-H27 164°; C2-C4-C6-C7 173°; C4-C6-C7-N8 50°; hydrogen bond O5-H···N8 1.92 Å; hydrogen bond N19-H···O23 2.15 Å	1.61
4	H24-N1-C2-O3 -149°; N1-C2-C4-O5 -156°; C2-C4-O5-H27 -24°; C2-C4-C6-C7 -49°; C4-C6-C7-N8 97°; hydrogen bond N1-H···N8 2.08 Å; hydrogen bond O5-H···O3 2.02 Å; hydrogen bond N19-H···O23 2.19 Å	2.44
5	H24-N1-C2-O3 -9°; N1-C2-C4-O5 -156°; C2-C4-O5-H27 -24°; C2-C4-C6-C7 -49°; C4-C6-C7-N8 98°; hydrogen bond N1-H···N8 2.10 Å; hydrogen bond O5-H···O3 2.02 Å; hydrogen bond N19-H···O23 2.17 Å	2.80

**COC(=O)c1cocc1OC(C)=O**

conformer	shape	energy above the lowest (kcal/mol)
1	C1-O2-C3-O4 0°; O2-C3-C5-C6 -5°; C8-C9-O10-C11 119°; C9-O10-C11-C12 167°	0.00
2	C1-O2-C3-O4 0°; O2-C3-C5-C6 1°; C8-C9-O10-C11 0°; C9-O10-C11-C12 -180°	0.45
3	C1-O2-C3-O4 0°; O2-C3-C5-C6 -180°; C8-C9-O10-C11 0°; C9-O10-C11-C12 180°	0.73
4	C1-O2-C3-O4 2°; O2-C3-C5-C6 -174°; C8-C9-O10-C11 -116°; C9-O10-C11-C12 -172°	0.85

**CC(=O)c1ccnc(C(C)C)n1**

conformer	shape	energy above the lowest (kcal/mol)
1	C1-C2-C4-C5 -180°; N7-C8-C9-C10 -119°	0.00
2	C1-C2-C4-C5 180°; N7-C8-C9-C10 62°	0.03
3	C1-C2-C4-C5 1°; N7-C8-C9-C10 119°	5.25
4	C1-C2-C4-C5 1°; N7-C8-C9-C10 62°	5.45